A molecule relaxed and distorted: calculated positions (Å); atoms in the order of the SMILES, hydrogens last

**CSCC(O)(O)O**

0.928 eV higher:
Positions:
C1 -0.586 -1.584 -1.649
S2 -0.315 -1.745 0.214
C3 -0.666 -0.187 0.712
C4 0.442 0.947 0.551
O5 0.074 2.082 1.208
O6 1.593 0.441 1.122
O7 0.452 1.277 -0.750
H8 0.132 -0.828 -1.939
H9 -0.406 -2.624 -1.921
H10 -1.617 -1.305 -1.755
H11 -1.631 0.258 0.291
H12 -0.828 -0.216 1.895
H13 0.562 2.014 2.086
H14 1.764 -0.425 0.854
H15 1.164 1.950 -0.883

Relaxed:
Positions:
C1 -0.584 -1.590 -1.583
S2 -0.309 -1.763 0.190
C3 -0.712 -0.108 0.776
C4 0.409 0.911 0.591
O5 0.124 2.097 1.270
O6 1.620 0.448 1.105
O7 0.488 1.199 -0.764
H8 0.096 -0.865 -2.016
H9 -0.410 -2.573 -2.015
H10 -1.614 -1.297 -1.772
H11 -1.616 0.261 0.297
H12 -0.896 -0.207 1.844
H13 0.571 2.042 2.118
H14 1.709 -0.470 0.814
H15 1.126 1.915 -0.853